# Geometry, calculated (isolated molecules, Å, at the energy minimum)

## CS(=O)(=O)C=C(C1CC1)C1CC1, C9H14O2S

26
CS(=O)(=O)C=C(C1CC1)C1CC1
C -2.91 0.84 -1.20
S -2.63 -0.32 0.10
O -2.69 0.39 1.34
O -3.50 -1.44 -0.12
C -1.00 -0.91 -0.21
C 0.14 -0.24 0.02
C 1.45 -0.88 -0.25
C 2.04 -1.78 0.82
C 1.60 -2.35 -0.49
C 0.17 1.15 0.54
C 1.41 1.69 1.21
C 1.05 2.18 -0.15
H -3.92 1.23 -1.05
H -2.18 1.65 -1.12
H -2.83 0.33 -2.16
H -1.01 -1.90 -0.63
H 2.17 -0.25 -0.75
H 1.42 -1.97 1.68
H 3.10 -1.69 1.02
H 0.72 -2.98 -0.49
H 2.36 -2.65 -1.19
H -0.76 1.51 0.94
H 2.26 1.02 1.30
H 1.26 2.34 2.06
H 1.65 1.86 -0.98
H 0.64 3.18 -0.24

Rotational constants (GHz): 1.195, 0.592, 0.461

## c1ccc2c(c1)ccc1cnccc12, C13H9N

23
c1ccc2c(c1)ccc1cnccc12
C 1.42 0.81 2.94
C 0.41 -0.17 3.04
C -0.26 -0.60 1.92
C 0.05 -0.07 0.65
C 1.07 0.90 0.54
C 1.74 1.33 1.71
C 1.40 1.46 -0.74
C 0.76 1.06 -1.86
C -0.27 0.07 -1.79
C -0.95 -0.35 -2.95
N -1.91 -1.26 -2.97
C -2.25 -1.80 -1.78
C -1.66 -1.46 -0.58
C -0.64 -0.50 -0.56
H 1.94 1.14 3.82
H 0.16 -0.58 4.01
H -1.03 -1.34 2.02
H 2.51 2.08 1.61
H 2.19 2.20 -0.78
H 1.02 1.48 -2.83
H -0.67 0.08 -3.91
H -3.04 -2.54 -1.81
H -2.00 -1.95 0.32

Rotational constants (GHz): 1.656, 0.553, 0.415